Computed forces (±0.00018 hartree/bohr), one bond to hydrogen stretched or pressed. Atoms in the order of the SMILES, hydrogens last

molecule	bond	relaxed length (bohr)	length (bohr)	force on H, away from its neighbour (hartree/bohr)	energy above the relaxed shape (hartree)
NCCC#CC=O	C2–H11	2.070	1.905	0.0689	0.0052